Reaction enthalpies from bond strengths, calculated (gas phase, 298.15 K, bond dissociation enthalpies in kcal/mol, from a machine-learned potential, ±0.6 kcal/mol)

C#CC(CC(=O)O)C(=O)NC + chlorine (ClCl) -> C#CC(Cl)C(=O)NC + O=C(O)CCl; broken C-C in C#CC(CC(=O)O)C(=O)NC 72.2, Cl-Cl in chlorine (ClCl) 57.8; formed C-Cl in C#CC(Cl)C(=O)NC 64.2, C-Cl in O=C(O)CCl 75.9; ΔH 130.0 - 140.1 = -10.1 kcal/mol

C#CC(CCO)C(=O)NCC(C)=O + ammonia (N) -> ethanolamine (NCCO) + C#CCC(=O)NCC(C)=O; broken C-C in C#CC(CCO)C(=O)NCC(C)=O 76.6, N-H in ammonia (N) 107.2; formed C-N in ethanolamine (NCCO) 88.1, C-H in C#CCC(=O)NCC(C)=O 86.6; ΔH 183.8 - 174.7 = 9.1 kcal/mol